Enthalpies of homolysis (calculated, gas phase, 298.15 K, ±2 kJ/mol)

COC(=O)C1CCCCC1SC:

bond	radicals formed	enthalpy of homolysis (kJ/mol)
C-O	methyl radical, [CH3] + CSC1CCCCC1C([O])=O	340
C-O	methoxy radical, C[O] + CSC1CCCCC1[C]=O	423
C-C	CO[C]=O + CSC1[CH]CCCC1	388
C-S	COC(=O)C1[CH]CCCC1 + C[S]	307
C-S	COC(=O)C1CCCCC1[S] + methyl radical, [CH3]	308
C-H	[CH2]OC(=O)C1CCCCC1SC + hydrogen atom, [H]	417
C-H	COC(=O)[C]1CCCCC1SC + hydrogen atom, [H]	384
C-H	COC(=O)C1[CH]CCCC1SC + hydrogen atom, [H]	420
C-H	COC(=O)C1C[CH]CCC1SC + hydrogen atom, [H]	415
C-H	COC(=O)C1CC[CH]CC1SC + hydrogen atom, [H]	415
C-H	COC(=O)C1CCC[CH]C1SC + hydrogen atom, [H]	414
C-H	COC(=O)C1CCCC[C]1SC + hydrogen atom, [H]	388
C-H	[CH2]SC1CCCCC1C(=O)OC + hydrogen atom, [H]	393

COC(=O)C1CCCCC1[N+](=O)[O-]:

bond	radicals formed	enthalpy of homolysis (kJ/mol)
C-O	methyl radical, [CH3] + [O]C(=O)C1CCCCC1[N+](=O)[O-]	375
C-O	methoxy radical, C[O] + O=[C]C1CCCCC1[N+](=O)[O-]	427
C-C	CO[C]=O + O=[N+]([O-])C1[CH]CCCC1	390
C-H	[CH2]OC(=O)C1CCCCC1[N+](=O)[O-] + hydrogen atom, [H]	418
C-H	COC(=O)[C]1CCCCC1[N+](=O)[O-] + hydrogen atom, [H]	390
C-H	COC(=O)C1[CH]CCCC1[N+](=O)[O-] + hydrogen atom, [H]	419
C-H	COC(=O)C1C[CH]CCC1[N+](=O)[O-] + hydrogen atom, [H]	417
C-H	COC(=O)C1CC[CH]CC1[N+](=O)[O-] + hydrogen atom, [H]	416
C-H	COC(=O)C1CCC[CH]C1[N+](=O)[O-] + hydrogen atom, [H]	420
C-H	COC(=O)C1CCCC[C]1[N+](=O)[O-] + hydrogen atom, [H]	410
C-N	COC(=O)C1[CH]CCCC1 + O=[N+][O-]	266

COC(=O)C1CCCCC1c1ccccc1:

bond	radicals formed	enthalpy of homolysis (kJ/mol)
C-O	methyl radical, [CH3] + [O]C(=O)C1CCCCC1c1ccccc1	368
C-O	methoxy radical, C[O] + O=[C]C1CCCCC1c1ccccc1	422
C-C	CO[C]=O + [CH]1CCCCC1c1ccccc1	391
C-C	COC(=O)C1[CH]CCCC1 + phenyl radical, [c]1ccccc1	432
C-H	[CH2]OC(=O)C1CCCCC1c1ccccc1 + hydrogen atom, [H]	416
C-H	COC(=O)[C]1CCCCC1c1ccccc1 + hydrogen atom, [H]	393
C-H	COC(=O)C1[CH]CCCC1c1ccccc1 + hydrogen atom, [H]	418
C-H	COC(=O)C1C[CH]CCC1c1ccccc1 + hydrogen atom, [H]	415
C-H	COC(=O)C1CC[CH]CC1c1ccccc1 + hydrogen atom, [H]	415
C-H	COC(=O)C1CCC[CH]C1c1ccccc1 + hydrogen atom, [H]	413
C-H	COC(=O)C1CCCC[C]1c1ccccc1 + hydrogen atom, [H]	378
C-H	COC(=O)C1CCCCC1c1[c]cccc1 + hydrogen atom, [H]	473
C-H	COC(=O)C1CCCCC1c1c[c]ccc1 + hydrogen atom, [H]	471
C-H	COC(=O)C1CCCCC1c1cc[c]cc1 + hydrogen atom, [H]	472

COC1CCCCC1C:

bond	radicals formed	enthalpy of homolysis (kJ/mol)
C-O	methyl radical, [CH3] + CC1CCCCC1[O]	348
C-O	methoxy radical, C[O] + CC1[CH]CCCC1	362
C-C	COC1[CH]CCCC1 + methyl radical, [CH3]	375
C-H	[CH2]OC1CCCCC1C + hydrogen atom, [H]	397
C-H	CO[C]1CCCCC1C + hydrogen atom, [H]	400
C-H	COC1[CH]CCCC1C + hydrogen atom, [H]	416
C-H	COC1C[CH]CCC1C + hydrogen atom, [H]	414
C-H	COC1CC[CH]CC1C + hydrogen atom, [H]	415
C-H	COC1CCC[CH]C1C + hydrogen atom, [H]	414
C-H	COC1CCCC[C]1C + hydrogen atom, [H]	411
C-H	[CH2]C1CCCCC1OC + hydrogen atom, [H]	425

COC1CCCCC1C#N:

bond	radicals formed	enthalpy of homolysis (kJ/mol)
C-O	methyl radical, [CH3] + N#CC1CCCCC1[O]	352
C-O	methoxy radical, C[O] + N#CC1[CH]CCCC1	366
C-C	COC1[CH]CCCC1 + [C]#N	505
C-H	[CH2]OC1CCCCC1C#N + hydrogen atom, [H]	400
C-H	CO[C]1CCCCC1C#N + hydrogen atom, [H]	400
C-H	COC1[CH]CCCC1C#N + hydrogen atom, [H]	417
C-H	COC1C[CH]CCC1C#N + hydrogen atom, [H]	416
C-H	COC1CC[CH]CC1C#N + hydrogen atom, [H]	418
C-H	COC1CCC[CH]C1C#N + hydrogen atom, [H]	419
C-H	COC1CCCC[C]1C#N + hydrogen atom, [H]	379

COC1CCCCC1C(=O)O:

bond	radicals formed	enthalpy of homolysis (kJ/mol)
C-O	methyl radical, [CH3] + [O]C1CCCCC1C(=O)O	354
C-O	methoxy radical, C[O] + O=C(O)C1[CH]CCCC1	366
C-C	COC1[CH]CCCC1 + O=[C]O	388
C-O	COC1CCCCC1[C]=O + hydroxyl radical, [OH]	458
C-H	[CH2]OC1CCCCC1C(=O)O + hydrogen atom, [H]	401
C-H	CO[C]1CCCCC1C(=O)O + hydrogen atom, [H]	404
C-H	COC1[CH]CCCC1C(=O)O + hydrogen atom, [H]	418
C-H	COC1C[CH]CCC1C(=O)O + hydrogen atom, [H]	415
C-H	COC1CC[CH]CC1C(=O)O + hydrogen atom, [H]	417
C-H	COC1CCC[CH]C1C(=O)O + hydrogen atom, [H]	420
C-H	COC1CCCC[C]1C(=O)O + hydrogen atom, [H]	391
O-H	COC1CCCCC1C([O])=O + hydrogen atom, [H]	458